**Isomers of C12H20N2O3, calculated (gas phase, 298.15 K, ±0.3 kcal/mol)**

isomer	enthalpy above the lowest of these (kcal/mol)
NC(=O)[C@]12CCCCN[C@H]1[C@@H]1CC[C@H](O)O[C@@H]12	0.0
NC(=O)[C@]12CCCCN[C@H]1[C@H]1CC[C@@H](O)O[C@H]12	3.3
NC(=O)[C@]12CCCCN[C@H]1[C@H]1CC[C@@H](O)O[C@@H]12	6.4
NC(=O)[C@]12CCCCN[C@H]1[C@@H]1CC[C@@H](O)O[C@H]12	9.6